Enthalpies of isomers, calculated (isolated molecules, 298.15 K)

**C9H15NO3 (±0.01 eV)**

isomer: enthalpy above the lowest of these (eV)
COC(=O)[C@@H]1CCC(=O)[C@@H](CN)C1: 0.108
COC(=O)[C@@H]1CCC(=O)[C@H](CN)C1: 0.000

**C10H12O2S2 (±0.01 eV)**

CS(=O)(=O)[C@@H]1C[C@@H]1/C=C/c1cccs1: 0.034
CS(=O)(=O)[C@@H]1C[C@@H]1/C=C\c1cccs1: 0.058
CS(=O)(=O)[C@@H]1C[C@H]1/C=C/c1cccs1: 0.000
CS(=O)(=O)[C@@H]1C[C@H]1/C=C\c1cccs1: 0.056

**C11H11FO (±0.01 eV)**

Cc1ccc(/C=C\C(=O)CF)cc1: 0.238
Cc1ccc(/C=C/C(=O)CF)cc1: 0.000

**C5H9ClN6 (±0.01 eV)**

NN[C@@]1(Cc2nnn[nH]2)C[C@@H]1Cl: 0.000
NN[C@@]1(Cc2nnn[nH]2)C[C@H]1Cl: 0.021

**C7H13BrN2 (±0.009 eV)**

Br[C@@H]1C[C@@H]2CC[C@H]2CNN1: 0.000
Br[C@@H]1C[C@@H]2CC[C@@H]2CNN1: 0.122
Br[C@@H]1C[C@H]2CC[C@H]2CNN1: 0.115
Br[C@@H]1C[C@H]2CC[C@@H]2CNN1: 0.183

**C5H6N2O4 (±0.02 eV)**

O=[N+]([O-])/C=C/[C@@H]1C[C@H]1[N+](=O)[O-]: 3.385
CC(=O)NC(=C=O)C[N+](=O)[O-]: 0.000
O=[N+]([O-])C1=CCC[C@@H]1[N+](=O)[O-]: 2.448

**C6H14OSSi (±0.008 eV)**

CS/C=C\O[Si](C)(C)C: 0.000
CS/C=C/O[Si](C)(C)C: 0.004

**C11H10BNO3 (±0.011 eV)**

O/N=C(\B(O)O)c1ccc2ccccc2c1: 0.173
O/N=C(/B(O)O)c1ccc2ccccc2c1: 0.000